A distorted molecule, computed positions (Å) and forces (kcal/mol/Å, ±0.2). Atoms in the order of the SMILES, hydrogens last

## O=C(CC(F)F)OC[SiH3]

Energy above the relaxed shape: 185.5 kcal/mol

17
positions, forces
O -1.704 -0.504 -0.080 -23.4 16.7 22.1
C -0.712 0.135 -0.177 59.2 -34.8 -100.1
C -0.168 1.062 -1.695 -352.3 -22.2 71.8
C -1.555 1.931 -1.629 128.7 8.6 -150.2
F -1.598 2.926 -0.856 3.0 39.3 77.4
F -1.273 2.600 -2.924 -18.6 -1.6 0.9
O 0.513 -0.352 0.237 0.8 100.8 -59.9
C 0.472 -1.314 1.085 -233.7 -57.5 102.0
Si 1.833 -1.810 1.850 70.1 -1.1 214.8
H 0.555 1.315 -1.254 240.9 114.8 117.8
H -0.152 0.316 -2.321 -1.2 -81.9 -82.3
H -2.506 1.585 -1.858 -32.8 -43.3 10.0
H -0.250 -2.149 0.856 15.8 12.2 -13.7
H -0.322 -0.977 2.159 48.0 -13.1 -56.3
H 2.434 -0.630 2.447 7.8 18.2 -0.9
H 1.853 -2.513 3.352 -12.4 0.1 -55.3
H 2.621 -2.094 0.902 100.2 -55.2 -98.2